Conformers, calculated (isolated molecules, atoms numbered as in the SMILES, hydrogens last, ±0.4 kJ/mol)

Cc1onc(S(C)(=O)=O)c1CN

conformer,shape,ΔE (kJ/mol)
1,N4-C5-S6-C7 8°; C5-C10-C11-N12 74°; C10-C11-N12-H21 -63°,0.0
2,N4-C5-S6-C7 9°; C5-C10-C11-N12 83°; C10-C11-N12-H21 179°,0.3
3,N4-C5-S6-C7 99°; C5-C10-C11-N12 71°; C10-C11-N12-H21 70°,6.8

Cc1onc(S)c1[Si](C)(C)CCO

conformer,shape,ΔE (kJ/mol)
1,N4-C5-S6-H17 -4°; C5-C7-Si8-C9 53°; C7-Si8-C11-C12 -39°; Si8-C11-C12-O13 -54°; C11-C12-O13-H28 -179°,0.0
2,N4-C5-S6-H17 -3°; C5-C7-Si8-C9 172°; C7-Si8-C11-C12 54°; Si8-C11-C12-O13 176°; C11-C12-O13-H28 61°,5.2
3,N4-C5-S6-H17 -2°; C5-C7-Si8-C9 -67°; C7-Si8-C11-C12 48°; Si8-C11-C12-O13 175°; C11-C12-O13-H28 175°,6.1
4,N4-C5-S6-H17 3°; C5-C7-Si8-C9 103°; C7-Si8-C11-C12 56°; Si8-C11-C12-O13 -178°; C11-C12-O13-H28 -178°,6.4
5,N4-C5-S6-H17 4°; C5-C7-Si8-C9 96°; C7-Si8-C11-C12 57°; Si8-C11-C12-O13 -175°; C11-C12-O13-H28 -58°,6.9

Cc1onc2c1[C@@](CCO)(NC(=O)C1CCSCC1)CNC2

conformer,shape,ΔE (kJ/mol)
1,C6-C7-C8-C9 -57°; C7-C8-C9-O10 169°; C8-C9-O10-H30 62°; C6-C7-N11-C12 177°; C7-N11-C12-O13 0°; C12 on C14 equatorial,0.0
2,C6-C7-C8-C9 -56°; C7-C8-C9-O10 -76°; C8-C9-O10-H30 -175°; C6-C7-N11-C12 -62°; C7-N11-C12-O13 -17°; hydrogen bond N11-H···N21 2.24 Å,5.5
3,C6-C7-C8-C9 69°; C7-C8-C9-O10 180°; C8-C9-O10-H30 -64°; C6-C7-N11-C12 -178°; C7-N11-C12-O13 7°; C12 on C14 axial,5.7
4,C6-C7-C8-C9 -64°; C7-C8-C9-O10 175°; C8-C9-O10-H30 -70°; C6-C7-N11-C12 53°; C7-N11-C12-O13 3°; C12 on C14 axial,9.1
5,C6-C7-C8-C9 66°; C7-C8-C9-O10 178°; C8-C9-O10-H30 63°; C6-C7-N11-C12 178°; C7-N11-C12-O13 10°; C12 on C14 axial,9.6

Cc1oncc1S[C@@H](C)F

conformer,shape,ΔE (kJ/mol)
1,C5-C6-S7-C8 -99°; C6-S7-C8-C9 171°,0.0
2,C5-C6-S7-C8 100°; C6-S7-C8-C9 -52°,0.2
3,C5-C6-S7-C8 -73°; C6-S7-C8-C9 -53°,2.0
4,C5-C6-S7-C8 75°; C6-S7-C8-C9 173°,2.1
5,C5-C6-S7-C8 -93°; C6-S7-C8-C9 72°,13.1